Conformers (computed, isolated molecules, atoms numbered as in the SMILES, hydrogens last, ±0.1 kcal/mol)

C[C@@H](Cc1ccc(Cl)cc1)OC(=O)CO:

conformer  shape                                                                                                                               ΔE (kcal/mol)
1          C1-C2-C3-C4 -71°; C2-C3-C4-C5 104°; C1-C2-O11-C12 155°; C2-O11-C12-O13 -1°; O11-C12-C14-O15 178°; hydrogen bond O15-H···O13 2.08 Å  0.00
2          C1-C2-C3-C4 -177°; C2-C3-C4-C5 86°; C1-C2-O11-C12 87°; C2-O11-C12-O13 -2°; O11-C12-C14-O15 178°; hydrogen bond O15-H···O13 2.08 Å   0.26
3          C1-C2-C3-C4 -179°; C2-C3-C4-C5 -99°; C1-C2-O11-C12 87°; C2-O11-C12-O13 -2°; O11-C12-C14-O15 180°; hydrogen bond O15-H···O13 2.08 Å  0.29
4          C1-C2-C3-C4 64°; C2-C3-C4-C5 -90°; C1-C2-O11-C12 161°; C2-O11-C12-O13 -1°; O11-C12-C14-O15 -179°; hydrogen bond O15-H···O13 2.07 Å  0.63

C[C@@H](Cc1ccc(Cl)cc1)OC(=O)C[S@@](C)=O:

conformer  shape                                                                                            ΔE (kcal/mol)
1          C1-C2-C3-C4 -179°; C2-C3-C4-C5 64°; C1-C2-O11-C12 88°; C2-O11-C12-O13 0°; O11-C12-C14-S15 -111°  0.00
2          C1-C2-C3-C4 -70°; C2-C3-C4-C5 -76°; C1-C2-O11-C12 155°; C2-O11-C12-O13 1°; O11-C12-C14-S15 96°   0.89
3          C1-C2-C3-C4 -178°; C2-C3-C4-C5 85°; C1-C2-O11-C12 84°; C2-O11-C12-O13 -1°; O11-C12-C14-S15 95°   1.03
4          C1-C2-C3-C4 -67°; C2-C3-C4-C5 -77°; C1-C2-O11-C12 81°; C2-O11-C12-O13 2°; O11-C12-C14-S15 96°    1.45

C[C@@H](Cc1ccc(Cl)cc1)OC(=O)C[S@](C)=O:

conformer  shape                                                                                              ΔE (kcal/mol)
1          C1-C2-C3-C4 60°; C2-C3-C4-C5 -91°; C1-C2-O11-C12 154°; C2-O11-C12-O13 -2°; O11-C12-C14-S15 -129°   0.00
2          C1-C2-C3-C4 -180°; C2-C3-C4-C5 -96°; C1-C2-O11-C12 81°; C2-O11-C12-O13 3°; O11-C12-C14-S15 96°     0.00
3          C1-C2-C3-C4 -72°; C2-C3-C4-C5 104°; C1-C2-O11-C12 153°; C2-O11-C12-O13 5°; O11-C12-C14-S15 96°     0.13
4          C1-C2-C3-C4 -70°; C2-C3-C4-C5 102°; C1-C2-O11-C12 157°; C2-O11-C12-O13 -2°; O11-C12-C14-S15 -101°  0.42
5          C1-C2-C3-C4 46°; C2-C3-C4-C5 -127°; C1-C2-O11-C12 72°; C2-O11-C12-O13 3°; O11-C12-C14-S15 80°      1.01

C[C@@H](Cc1ccc(F)cc1)OC(=O)C[C@@H]1CO1:

conformer  shape                                                                                             ΔE (kcal/mol)
1          C1-C2-C3-C4 -180°; C2-C3-C4-C5 88°; C1-C2-O11-C12 85°; C2-O11-C12-O13 -4°; O11-C12-C14-C15 -45°   0.00
2          C1-C2-C3-C4 -72°; C2-C3-C4-C5 102°; C1-C2-O11-C12 156°; C2-O11-C12-O13 1°; O11-C12-C14-C15 -159°  0.25
3          C1-C2-C3-C4 -71°; C2-C3-C4-C5 104°; C1-C2-O11-C12 156°; C2-O11-C12-O13 2°; O11-C12-C14-C15 109°   0.58
4          C1-C2-C3-C4 -177°; C2-C3-C4-C5 84°; C1-C2-O11-C12 84°; C2-O11-C12-O13 0°; O11-C12-C14-C15 40°     0.88
5          C1-C2-C3-C4 -66°; C2-C3-C4-C5 103°; C1-C2-O11-C12 82°; C2-O11-C12-O13 1°; O11-C12-C14-C15 -178°   0.96